# Heats of reaction, calculated (gas phase, 298.15 K, machine-learned potential, ±0.6 kcal/mol)

| reaction | type | ΔH (kcal/mol) |
| --- | --- | --- |
| O=CC(O)C(O)S + C#N = N#CC(O)C(O)C(O)S | addition of hydrogen cyanide to the carbonyl group | -15.3 |
| O=CC(O)C(O)S + [H][H] = OCC(O)C(O)S | hydrogenation of the C=O bond | -20.0 |
| C#CC(O)C(O)CC=C = C#CC(O)C(=O)CC=C + [H][H] | loss of hydrogen from the alcohol | 17.1 |
| C#CC(O)C(O)CC=C = C#CC(=O)C(O)CC=C + [H][H] | loss of hydrogen from the alcohol | 16.5 |
| C#CCC(O)C(O)CC + C = C#CCC(C)O + CCCO | exchange of groups with methane | 7.5 |
| C#CCC(O)C(O)CC + ClCl = C#CCC(O)C(O)C(C)Cl + Cl | chlorination of a saturated carbon | -31.6 |
| C=C(C)C(O)C(C)O = C=C(C)C(=O)C(C)O + [H][H] | loss of hydrogen from the alcohol | 13.9 |
| C=C(C)C(O)C(C)O + C=CC=C = CC(O)C(O)C1(C)CC=CCC1 | Diels-Alder reaction with 1,3-butadiene | -35.4 |